Bonds broken and formed, calculated (gas phase, 298.15 K, bond dissociation enthalpies in kJ/mol, from a machine-learned potential, ±2 kJ/mol)

C#Cc1cnn[nH]1 + ClCl -> C#Cc1[nH]nnc1Cl + Cl: ΔH -107.1 kJ/mol
  broken: C-H in C#Cc1cnn[nH]1 504.1, Cl-Cl in ClCl 242.0
  formed: C-Cl in C#Cc1[nH]nnc1Cl 422.1, H-Cl in Cl 431.1